# Isomers, calculated (isolated molecules, 298.15 K)

## C13H14N4OS (±0.8 kcal/mol)

isomer	relative enthalpy (kcal/mol)
CC(=O)c1c(N(C)c2cnsn2)ccc2c1CCN2	0.0
CC(C)c1nnn(C(=O)[C@H]2Cc3ccccc3S2)n1	11.0
N#C[C@H]1NC[C@@H](C(=O)Nc2nccc3c2CC3)CS1	15.7
CC(=O)c1cnc(/N=N/c2ccc(N(C)C)cc2)s1	29.0

## C10H9ClO2 (±0.2 kcal/mol)

isomer	relative enthalpy (kcal/mol)
O=C[C@H](/C=C\O)c1ccc(Cl)cc1	0.0
O=C[C@H](/C=C/O)c1ccc(Cl)cc1	2.8

## C7H9F3O3 (±0.2 kcal/mol)

isomer	relative enthalpy (kcal/mol)
COC(=O)[C@H]1C[C@H](C(F)(F)F)CO1	0.0
COC(=O)[C@H]1C[C@@H](C(F)(F)F)CO1	0.4

## C7H14O2S (±0.2 kcal/mol)

isomer	relative enthalpy (kcal/mol)
OCC[C@H]1C[C@@H](O)CCS1	0.0
OCC[C@H]1C[C@H](O)CCS1	0.4

## C8H14O2 (±0.5 kcal/mol)

isomer	relative enthalpy (kcal/mol)
C[C@H](CCC1CC1)C(=O)O	0.0
C=CCC(C)(C)C(=O)OC	2.4
CCC(=O)OCC1CCC1	6.5
C=CC[C@H](O)CCC(C)=O	9.0
COC(=O)[C@H](C)CC1CC1	9.5
C1CC[C@H]2OCC[C@H]2OC1	12.2
CC(=O)[C@H](O)CC1CCC1	14.2
CC(=O)C[C@H](O)CC1CC1	15.1

## C12H13ClO (±0.2 kcal/mol)

isomer	relative enthalpy (kcal/mol)
O=C1[C@H](Cc2ccccc2)CC[C@H]1Cl	0.0
O=C1[C@H](Cc2ccccc2)CC[C@@H]1Cl	0.2